Tautomers (computed, isolated molecules, 298.15 K, from a machine-learned potential, ±1.9 kJ/mol)

tautomer A: tautomer B; ΔH (A to B) (kJ/mol); ΔG (A to B) (kJ/mol); B at equilibrium (%)
NC(F)C(=O)OC[N+](=O)[O-]: NC(F)=C(O)OC=[N+]([O-])O; 171.0; 170.4; <1
NC(F)C(=O)OC[N+](=O)[O-]: N=C(F)C(O)OC=[N+]([O-])O; 115.9; 117.1; <1
NC(F)C(=O)OC[N+](=O)[O-]: NC(F)C(=O)OC=[N+]([O-])O; 69.7; 67.8; <1
NC(F)C(=O)OC[N+](=O)[O-]: NC(F)=C(O)OC[N+](=O)[O-]; 114.1; 115.0; <1
NC(N)C(=O)OCC(F)(F)F: N=C(N)C(O)OCC(F)(F)F; 27.7; 29.5; <1
NC(N)C(=O)OCC(F)(F)F: NC(N)=C(O)OCC(F)(F)F; 90.7; 91.7; <1
NC(N)C(=O)OCC1CC1: N=C(N)C(O)OCC1CC1; 34.5; 35.2; <1
NC(N)C(=O)OCC1CC1: NC(N)=C(O)OCC1CC1; 98.3; 97.3; <1
NC(N)C(=O)OCCO: N=C(N)C(O)OCCO; 24.1; 27.2; <1
NC(N)C(=O)OCCO: NC(N)=C(O)OCCO; 94.6; 94.1; <1
NC(N)C(=O)OCF: N=C(N)C(O)OCF; 33.6; 34.7; <1
NC(N)C(=O)OCF: NC(N)=C(O)OCF; 85.5; 85.6; <1
NC(N)C(=O)OC[N+](=O)[O-]: NC(N)=C(O)OC=[N+]([O-])O; 154.0; 153.6; <1
NC(N)C(=O)OC[N+](=O)[O-]: NC(N)C(=O)OC=[N+]([O-])O; 71.3; 69.6; <1
NC(N)C(=O)OC[N+](=O)[O-]: N=C(N)C(O)OC=[N+]([O-])O; 86.6; 88.8; <1
NC(N)C(=O)OC[N+](=O)[O-]: NC(N)=C(O)OC[N+](=O)[O-]; 86.7; 88.2; <1
NC(O)C(=O)OCBr: NC(=O)C(O)OCBr; -28.5; -27.5; >99
NC(O)C(=O)OCBr: NC(O)=C(O)OCBr; 92.5; 92.2; <1
NC(O)C(=O)OCBr: N=C(O)C(O)OCBr; 40.3; 40.9; <1
NC(O)C(=O)OCC(=O)O: N=C(O)C(O)OCC(=O)O; 27.6; 32.8; <1
NC(O)C(=O)OCC(=O)O: NC(=O)C(O)OC=C(O)O; 77.5; 80.6; <1
NC(O)C(=O)OCC(=O)O: N=C(O)C(O)OC=C(O)O; 143.6; 145.6; <1
NC(O)C(=O)OCC(=O)O: NC(=O)C(O)OCC(=O)O; -23.5; -20.9; >99
NC(O)C(=O)OCCc1ccccc1: NC(O)=C(O)OCCc1ccccc1; 111.0; 110.0; <1
NC(O)C(=O)OCCc1ccccc1: NC(=O)C(O)OCCc1ccccc1; -13.3; -13.1; >99
NC(O)C(=O)OCCc1ccccc1: N=C(O)C(O)OCCc1ccccc1; 49.6; 50.3; <1
NC(O)C(=O)OCCl: NC(O)=C(O)OCCl; 93.7; 93.4; <1
NC(O)C(=O)OCCl: NC(=O)C(O)OCCl; -27.3; -26.4; >99
NC(O)C(=O)OCCl: N=C(O)C(O)OCCl; 29.0; 31.1; <1
NC(O)C(=O)OCS: NC(O)=C(O)OCS; 105.5; 104.2; <1
NC(O)C(=O)OCS: NC(=O)C(O)OCS; -14.6; -14.7; >99
NC(O)C(=O)OCS: N=C(O)C(O)OCS; 40.9; 41.9; <1
NC(O)C(=O)OCc1ccccc1: NC(O)=C(O)OCc1ccccc1; 101.5; 101.7; <1
NC(O)C(=O)OCc1ccccc1: NC(=O)C(O)OCc1ccccc1; -11.9; -11.6; >99
NC(O)C(=O)OCc1ccccc1: N=C(O)C(O)OCc1ccccc1; 51.6; 51.6; <1